# Isomers (computed, gas phase, 298.15 K, machine-learned potential, ±3 kJ/mol)

## C9H9N3O2S

| isomer | relative enthalpy (kJ/mol) |
| --- | --- |
| Nc1ccc2ccc(S(N)(=O)=O)cc2n1 | 0 |
| Nc1c(S(N)(=O)=O)ccc2cnccc12 | 24 |
| O=S(=O)(Nc1ncc[nH]1)c1ccccc1 | 67 |
| CNc1ccc(C(=O)OC)c2snnc12 | 69 |
| O=S(=O)(Nc1c[nH]cn1)c1ccccc1 | 76 |
| COC(=O)c1nc(SC)ncc1CC#N | 80 |
| O=S(=O)(Nc1cnc[nH]1)c1ccccc1 | 83 |
| CC(=O)n1ccc([C@H](O)c2csnn2)c1 | 145 |
| Cn1ncc(S(=O)(=O)c2ccccc2)n1 | 200 |
| CCc1cccc(O)c1Oc1nnns1 | 214 |
| OCc1cc2c(NO)nncc2cc1S | 277 |
| N#C[C@](N)(S)Cc1ccc([N+](=O)[O-])cc1 | 334 |

## C10H10ClFO

| isomer | relative enthalpy (kJ/mol) |
| --- | --- |
| O=C[C@H](Cl)CCc1ccc(F)cc1 | 0 |
| O/C(=C\c1ccc(Cl)cc1)CCF | 10 |